Calculated deprotonation enthalpies (isolated molecules, 298.15 K, machine-learned potential, ±1.6 kJ/mol)

**OCP**

{"ion_formed": "[O-]CP", "atom": "O", "deprotonation_enthalpy_kj_per_mol": 1533.6}

**OCPCCF**

{"ion_formed": "[O-]CPCCF", "atom": "O", "deprotonation_enthalpy_kj_per_mol": 1511.9}